**Enthalpies of homolysis (calculated, isolated molecules, 298.15 K, some bonds left out, machine-learned potential, ±0.5 kcal/mol)**

**NCn1ncc(O)n1**

| bond | radicals formed | enthalpy of homolysis (kcal/mol) |
| --- | --- | --- |
| C-N | amino radical ([NH2]) + [CH2]n1ncc(O)n1 | 82.5 |
| C-N | [CH2]N + OC1=N[N]N=C1 | 85.5 |
| C-O | NCn1n[c]cn1 + hydroxyl radical ([OH]) | 117.6 |
| N-H | [NH]Cn1ncc(O)n1 + hydrogen atom ([H]) | 103.9 |
| C-H | N[CH]n1ncc(O)n1 + hydrogen atom ([H]) | 89.7 |
| C-H | NCn1n[c]c(O)n1 + hydrogen atom ([H]) | 120.7 |
| O-H | NCn1ncc([O])n1 + hydrogen atom ([H]) | 87.2 |

**NCn1nccc1CO**

| bond | radicals formed | enthalpy of homolysis (kcal/mol) |
| --- | --- | --- |
| C-N | amino radical ([NH2]) + [CH2]n1nccc1CO | 83.8 |
| C-N | [CH2]N + OCC1=CC=N[N]1 | 92.9 |
| C-C | NCn1[c]ccn1 + [CH2]O | 107.7 |
| C-O | [CH2]c1ccnn1CN + hydroxyl radical ([OH]) | 82.3 |
| N-H | [NH]Cn1nccc1CO + hydrogen atom ([H]) | 102.4 |
| C-H | N[CH]n1nccc1CO + hydrogen atom ([H]) | 90.6 |
| C-H | NCn1n[c]cc1CO + hydrogen atom ([H]) | 117.2 |
| C-H | NCn1nc[c]c1CO + hydrogen atom ([H]) | 120.0 |
| C-H | NCn1nccc1[CH]O + hydrogen atom ([H]) | 83.2 |
| O-H | NCn1nccc1C[O] + hydrogen atom ([H]) | 106.6 |

**NCn1nccc1N**

| bond | radicals formed | enthalpy of homolysis (kcal/mol) |
| --- | --- | --- |
| C-N | amino radical ([NH2]) + [CH2]n1nccc1N | 83.3 |
| C-N | [CH2]N + NC1=CC=N[N]1 | 75.0 |
| C-N | NCn1[c]ccn1 + amino radical ([NH2]) | 109.3 |
| N-H | [NH]Cn1nccc1N + hydrogen atom ([H]) | 101.8 |
| C-H | N[CH]n1nccc1N + hydrogen atom ([H]) | 91.1 |
| C-H | NCn1n[c]cc1N + hydrogen atom ([H]) | 116.5 |
| C-H | NCn1nc[c]c1N + hydrogen atom ([H]) | 120.4 |
| N-H | [NH]c1ccnn1CN + hydrogen atom ([H]) | 83.7 |

**NCn1nnnc1N**

| bond | radicals formed | enthalpy of homolysis (kcal/mol) |
| --- | --- | --- |
| C-N | amino radical ([NH2]) + [CH2]n1nnnc1N | 85.3 |
| C-N | [CH2]N + NC1=NN=N[N]1 | 78.1 |
| C-N | NCn1[c]nnn1 + amino radical ([NH2]) | 115.7 |
| N-H | [NH]Cn1nnnc1N + hydrogen atom ([H]) | 102.3 |
| C-H | N[CH]n1nnnc1N + hydrogen atom ([H]) | 92.3 |
| N-H | [NH]c1nnnn1CN + hydrogen atom ([H]) | 93.0 |

**NNC(O)n1ccnc1**

| bond | radicals formed | enthalpy of homolysis (kcal/mol) |
| --- | --- | --- |
| N-N | amino radical ([NH2]) + [NH]C(O)n1ccnc1 | 69.1 |
| C-N | [NH]N + O[CH]n1ccnc1 | 69.5 |
| C-O | NN[CH]n1ccnc1 + hydroxyl radical ([OH]) | 94.4 |
| C-N | NN[CH]O + C1=CN=C[N]1 | 79.5 |
| N-H | [NH]NC(O)n1ccnc1 + hydrogen atom ([H]) | 83.8 |
| N-H | N[N]C(O)n1ccnc1 + hydrogen atom ([H]) | 80.8 |
| C-H | NN[C](O)n1ccnc1 + hydrogen atom ([H]) | 93.6 |
| C-H | NNC(O)n1[c]cnc1 + hydrogen atom ([H]) | 118.7 |
| C-H | NNC(O)n1c[c]nc1 + hydrogen atom ([H]) | 117.0 |
| C-H | NNC(O)n1[c]ncc1 + hydrogen atom ([H]) | 115.5 |

**NNC1(F)CC(N)CS1**

| bond | radicals formed | enthalpy of homolysis (kcal/mol) |
| --- | --- | --- |
| N-N | amino radical ([NH2]) + [NH]C1(F)CC(N)CS1 | 65.1 |
| C-N | [NH]N + NC1CS[C](F)C1 | 71.9 |
| C-F | NN[C]1CC(N)CS1 + fluorine atom ([F]) | 110.4 |
| C-N | NNC1(F)C[CH]CS1 + amino radical ([NH2]) | 85.8 |
| N-H | [NH]NC1(F)CC(N)CS1 + hydrogen atom ([H]) | 85.7 |
| N-H | N[N]C1(F)CC(N)CS1 + hydrogen atom ([H]) | 81.5 |
| C-H | NNC1(F)[CH]C(N)CS1 + hydrogen atom ([H]) | 100.2 |
| C-H | NNC1(F)C[C](N)CS1 + hydrogen atom ([H]) | 93.8 |
| N-H | [NH]C1CSC(F)(NN)C1 + hydrogen atom ([H]) | 101.4 |
| C-H | NNC1(F)CC(N)[CH]S1 + hydrogen atom ([H]) | 92.4 |

**NNC1(N)NCCO1**

| bond | radicals formed | enthalpy of homolysis (kcal/mol) |
| --- | --- | --- |
| N-N | amino radical ([NH2]) + [NH]C1(N)NCCO1 | 67.5 |
| C-N | [NH]N + N[C]1NCCO1 | 70.8 |
| C-N | NN[C]1NCCO1 + amino radical ([NH2]) | 90.7 |
| N-H | [NH]NC1(N)NCCO1 + hydrogen atom ([H]) | 83.9 |
| N-H | N[N]C1(N)NCCO1 + hydrogen atom ([H]) | 81.5 |
| N-H | [NH]C1(NN)NCCO1 + hydrogen atom ([H]) | 103.5 |
| N-H | NNC1(N)[N]CCO1 + hydrogen atom ([H]) | 96.2 |
| C-H | NNC1(N)N[CH]CO1 + hydrogen atom ([H]) | 94.2 |
| C-H | NNC1(N)NC[CH]O1 + hydrogen atom ([H]) | 94.9 |

**NNC1(S)CC(CO)C1**

| bond | radicals formed | enthalpy of homolysis (kcal/mol) |
| --- | --- | --- |
| N-N | amino radical ([NH2]) + [NH]C1(S)CC(CO)C1 | 65.8 |
| C-N | [NH]N + OCC1C[C](S)C1 | 67.8 |
| C-S | NN[C]1CC(CO)C1 + sulfanyl radical ([SH]) | 73.0 |
| C-C | NNC1(S)C[CH]C1 + [CH2]O | 88.6 |
| C-O | [CH2]C1CC(S)(NN)C1 + hydroxyl radical ([OH]) | 94.0 |
| N-H | [NH]NC1(S)CC(CO)C1 + hydrogen atom ([H]) | 84.4 |
| N-H | N[N]C1(S)CC(CO)C1 + hydrogen atom ([H]) | 79.3 |
| S-H | NNC1([S])CC(CO)C1 + hydrogen atom ([H]) | 86.8 |
| C-H | NNC1(S)[CH]C(CO)C1 + hydrogen atom ([H]) | 100.9 |
| C-H | NNC1(S)C[C](CO)C1 + hydrogen atom ([H]) | 99.9 |
| C-H | NNC1(S)CC([CH]O)C1 + hydrogen atom ([H]) | 91.9 |
| O-H | NNC1(S)CC(C[O])C1 + hydrogen atom ([H]) | 105.2 |